## Reaction thermochemistry, computed (gas phase, 298.15 K, ±0.6 kcal/mol)

| reaction | reaction enthalpy (kcal/mol) |
| --- | --- |
| Cc1cc(C(C)C)no1 + ClCl (chlorine) → Cc1cc(C(C)CCl)no1 + Cl (hydrogen chloride) | -28.2 |
| Cc1cc(C(C)C)no1 + ClCl (chlorine) → CC(C)c1cc(CCl)on1 + Cl (hydrogen chloride) | -24.2 |
| Cc1cc(C(C)C)no1 + C (methane) → CC (ethane) + CCc1cc(C)on1 | 4.2 |
| Cc1cc(C(C)C)no1 + O[N+](=O)[O-] (nitric acid) → Cc1onc(C(C)C)c1[N+](=O)[O-] + O (water) | -26.6 |
| Cc1cc(C(C)C)on1 + C (methane) → CC (ethane) + CCc1cc(C)no1 | 4.8 |
| Cc1cc(C(C)C)on1 + ClCl (chlorine) → Cc1cc(C(C)CCl)on1 + Cl (hydrogen chloride) | -28.0 |
| Cc1cc(C(C)C)on1 + O[N+](=O)[O-] (nitric acid) → Cc1noc(C(C)C)c1[N+](=O)[O-] + O (water) | -27.1 |
| Cc1cc(C(C)C)on1 + ClCl (chlorine) → Cc1noc(C(C)C)c1Cl + Cl (hydrogen chloride) | -26.5 |
| Cc1cc(C(C)C)on1 + C (methane) → CCC (propane) + Cc1cc(C)on1 | 3.6 |
| Cc1cc(C(F)(F)F)no1 + C (methane) → Cc1cc(C)on1 + FC(F)F (fluoroform) | -1.3 |
| Cc1cc(C(F)(F)F)no1 + O[N+](=O)[O-] (nitric acid) → Cc1onc(C(F)(F)F)c1[N+](=O)[O-] + O (water) | -21.4 |
| Cc1cc(C(F)(F)F)no1 + ClCl (chlorine) → FC(F)(F)c1cc(CCl)on1 + Cl (hydrogen chloride) | -22.5 |
| Cc1cc(C2CC2)no1 + ClCl (chlorine) → Cc1onc(C2CC2)c1Cl + Cl (hydrogen chloride) | -26.3 |
| Cc1cc(C2CC2)no1 + [H][H] (hydrogen) → CCCc1cc(C)on1 | -36.1 |
| Cc1cc(C2CC2)no1 + ClCl (chlorine) → ClCc1cc(C2CC2)no1 + Cl (hydrogen chloride) | -24.6 |
| Cc1cc(C2CC2)no1 + O[N+](=O)[O-] (nitric acid) → Cc1onc(C2CC2)c1[N+](=O)[O-] + O (water) | -26.6 |
| Cc1cc(C2CC2)no1 + ClCl (chlorine) → Cc1cc(C2(Cl)CC2)no1 + Cl (hydrogen chloride) | -28.1 |
| Cc1cc(C2CC2)no1 + [H][H] (hydrogen) → Cc1cc(C(C)C)no1 | -37.5 |
| Cc1cc(C2CC2)on1 + ClCl (chlorine) → Cc1noc(C2CC2)c1Cl + Cl (hydrogen chloride) | -25.5 |
| Cc1cc(C2CC2)on1 + O[N+](=O)[O-] (nitric acid) → Cc1noc(C2CC2)c1[N+](=O)[O-] + O (water) | -28.4 |
| Cc1cc(C2CC2)on1 + ClCl (chlorine) → ClCc1cc(C2CC2)on1 + Cl (hydrogen chloride) | -26.3 |
| Cc1cc(C2CC2)on1 + ClCl (chlorine) → Cc1cc(C2CC2Cl)on1 + Cl (hydrogen chloride) | -28.5 |
| Cc1cc(C2CC2)on1 + [H][H] (hydrogen) → Cc1cc(C(C)C)on1 | -37.6 |
| Cc1cc(C2CC2)on1 + [H][H] (hydrogen) → CCCc1cc(C)no1 | -36.6 |